## Deprotonation enthalpies (calculated, gas phase, 298.15 K, ±0.5 kcal/mol)

### CC(C)COCS(C)(=O)=O

{"ion_formed": "[CH2-]S(=O)(=O)COCC(C)C", "atom": "C", "deprotonation_enthalpy_kcal_per_mol": 364.3}
{"ion_formed": "CC(C)CO[CH-]S(C)(=O)=O", "atom": "C", "deprotonation_enthalpy_kcal_per_mol": 368.0}

### CCCOCC#N

{"ion_formed": "CCCO[CH-]C#N", "atom": "C", "deprotonation_enthalpy_kcal_per_mol": 373.6}

### CCCOCC(=O)OC

{"ion_formed": "CCCO[CH-]C(=O)OC", "atom": "C", "deprotonation_enthalpy_kcal_per_mol": 370.4}